**Calculated bonds broken and formed (isolated molecules, 298.15 K, bond dissociation enthalpies in kJ/mol, ±2 kJ/mol)**

NNC(=O)NOc1ccccc1 + ammonia (N) → aniline (Nc1ccccc1) + NNC(=O)NO; broken C-O in NNC(=O)NOc1ccccc1 298, N-H in ammonia (N) 449; formed C-N in aniline (Nc1ccccc1) 435, O-H in NNC(=O)NO 316; ΔH 747 - 751 = -4 kJ/mol